**Tautomers, calculated (gas phase, 298.15 K, from a machine-learned potential, ±0.4 kcal/mol)**

tautomer A       tautomer B       ΔH (A to B) (kcal/mol)  ΔG (A to B) (kcal/mol)  B at equilibrium (%)
CC#CC1COC(=O)C1  CC#CC1C=C(O)OC1  25.0                    24.6                    <1